**Calculated conformers (isolated molecules, atoms numbered as in the SMILES, hydrogens last, ±0.4 kJ/mol)**

**CC[C@@]12CCCS[C@@H]1CS[C@H](C#Cc1conn1)C2**

conformer,shape,ΔE (kJ/mol)
1,C1-C2-C3-C4 46°,0.0
2,C1-C2-C3-C4 170°,3.5
3,C1-C2-C3-C4 73°,7.1
4,C1-C2-C3-C4 -57°,9.5
5,C1-C2-C3-C4 60°,12.7

**CC[C@@]12CCCS[C@H]1CS[C@@H](C#Cc1conn1)C2**

conformer,shape,ΔE (kJ/mol)
1,C1-C2-C3-C4 57°,0.0
2,C1-C2-C3-C4 -171°,7.2
3,C1-C2-C3-C4 67°,17.9
4,C1-C2-C3-C4 -67°,21.5
5,C1-C2-C3-C4 -172°,21.7

**CC[C@@]12CCN(C)[C@@H]1CCS2**

conformer,shape,ΔE (kJ/mol)
1,C1-C2-C3-C4 72°,0.0
2,C1-C2-C3-C4 -171°,1.3
3,C1-C2-C3-C4 -50°,4.0
4,C1-C2-C3-C4 62°,9.2
5,C1-C2-C3-C4 -174°,11.5

**CC[C@@]12CCN(C)[C@H]1CCS2**

conformer,shape,ΔE (kJ/mol)
1,C1-C2-C3-C4 70°,0.0
2,C1-C2-C3-C4 -49°,8.5
3,C1-C2-C3-C4 -173°,10.7